## Torsional energies of nitrobenzene (O=[N+]([O-])c1ccccc1) (computed, isolated molecules, the rest relaxed at each angle, atoms numbered as in the SMILES, hydrogens last, ±0.1 kcal/mol)

O1-N2-C4-C5 angle (degrees)  torsional energy (kcal/mol)
0                            0.0
30                           0.9
60                           3.6
90                           5.4
120                          3.5
150                          0.9
180                          0.0
210                          0.9
240                          3.5
270                          5.4
300                          3.6
330                          0.9